Computed conformers (isolated molecules, atoms numbered as in the SMILES, hydrogens last, ±0.1 kcal/mol)

Nc1ccc([P@H]C[N+](=O)[O-])cc1

| conformer | shape | energy above the lowest (kcal/mol) |
| --- | --- | --- |
| 1 | H13-N1-C2-C3 26°; C4-C5-P6-C7 -101°; C5-P6-C7-N8 -44°; P6-C7-N8-O9 106° | 0.00 |
| 2 | H13-N1-C2-C3 -157°; C4-C5-P6-C7 -107°; C5-P6-C7-N8 -178°; P6-C7-N8-O9 -103° | 2.66 |
| 3 | H13-N1-C2-C3 -158°; C4-C5-P6-C7 77°; C5-P6-C7-N8 93°; P6-C7-N8-O9 110° | 2.80 |
| 4 | H13-N1-C2-C3 158°; C4-C5-P6-C7 79°; C5-P6-C7-N8 96°; P6-C7-N8-O9 -57° | 2.84 |
| 5 | H13-N1-C2-C3 -26°; C4-C5-P6-C7 71°; C5-P6-C7-N8 74°; P6-C7-N8-O9 -104° | 2.85 |

O=C(O)CC[P@H]OC(F)(F)F

| conformer | shape | energy above the lowest (kcal/mol) |
| --- | --- | --- |
| 1 | O1-C2-O3-H12 0°; O1-C2-C4-C5 7°; C2-C4-C5-P6 75°; C4-C5-P6-O7 52°; C5-P6-O7-C8 113° | 0.00 |
| 2 | O1-C2-O3-H12 0°; O1-C2-C4-C5 -1°; C2-C4-C5-P6 -179°; C4-C5-P6-O7 47°; C5-P6-O7-C8 126° | 0.61 |
| 3 | O1-C2-O3-H12 1°; O1-C2-C4-C5 8°; C2-C4-C5-P6 -174°; C4-C5-P6-O7 -76°; C5-P6-O7-C8 128° | 0.74 |
| 4 | O1-C2-O3-H12 1°; O1-C2-C4-C5 -27°; C2-C4-C5-P6 -80°; C4-C5-P6-O7 38°; C5-P6-O7-C8 119° | 1.07 |

17
O=C(O)CC[P@H]OC(F)(F)F conformer 1, 0.00 kcal/mol
O -1.670 -2.064 0.980
C -1.699 -1.531 -0.099
O -2.099 -2.168 -1.215
C -1.326 -0.102 -0.381
C -0.729 0.588 0.835
P 0.991 0.129 1.262
O 1.700 0.399 -0.258
C 2.575 1.404 -0.383
F 2.049 2.579 -0.010
F 2.934 1.502 -1.653
F 3.676 1.222 0.346
H -2.332 -3.067 -0.949
H -2.237 0.403 -0.711
H -0.644 -0.083 -1.231
H -1.325 0.376 1.725
H -0.730 1.670 0.698
H 0.866 -1.255 1.045

17
O=C(O)CC[P@H]OC(F)(F)F conformer 2, 0.61 kcal/mol
O 0.353 -2.396 -2.090
C 1.108 -1.843 -1.335
O 2.448 -1.951 -1.431
C 0.711 -0.961 -0.183
C -0.796 -0.810 -0.073
P -1.380 0.272 1.275
O -0.336 1.580 1.006
C -0.866 2.801 0.851
F -1.734 2.850 -0.164
F 0.110 3.658 0.599
F -1.514 3.217 1.940
H 2.623 -2.527 -2.185
H 1.197 0.005 -0.317
H 1.136 -1.389 0.727
H -1.271 -1.780 0.097
H -1.214 -0.433 -1.007
H -0.575 -0.293 2.289

17
O=C(O)CC[P@H]OC(F)(F)F conformer 3, 0.74 kcal/mol
O 0.423 1.671 2.765
C 0.923 0.717 2.231
O 2.089 0.179 2.636
C 0.348 -0.036 1.062
C -0.874 0.660 0.485
P -1.670 -0.346 -0.815
O -0.553 -0.039 -2.052
C -0.021 -1.077 -2.711
F -0.940 -1.809 -3.342
F 0.645 -1.904 -1.896
F 0.831 -0.617 -3.611
H 2.382 0.702 3.394
H 0.108 -1.043 1.409
H 1.132 -0.154 0.313
H -0.612 1.644 0.099
H -1.626 0.808 1.265
H -2.584 0.643 -1.232

17
O=C(O)CC[P@H]OC(F)(F)F conformer 4, 1.07 kcal/mol
O 0.339 1.579 1.210
C -0.556 0.784 1.322
O -1.849 1.144 1.406
C -0.384 -0.708 1.437
C 0.895 -1.188 0.765
P 0.807 -1.373 -1.054
O -0.164 -0.035 -1.410
C 0.327 0.931 -2.203
F -0.504 1.960 -2.176
F 0.445 0.528 -3.469
F 1.530 1.350 -1.811
H -1.867 2.108 1.349
H -0.351 -0.923 2.508
H -1.270 -1.201 1.041
H 1.716 -0.512 1.003
H 1.173 -2.181 1.129
H -0.288 -2.264 -1.048